A distorted molecule: computed positions (Å), relaxed positions (Å), forces (eV/Å, ±0.009) and work on the way back, half of force times distance (eV); atoms in the order of the SMILES, hydrogens last

C#C[C@H]1CC[C@@H](C(=O)O)C1:

atom x y z x0 y0 z0 Fx Fy Fz work
C1 1.059 -1.860 -2.875 1.049 -1.874 -3.005 3.486 -10.665 -8.815 0.630
C2 0.720 -0.982 -2.270 0.780 -0.983 -2.237 -3.049 9.077 7.085 0.021
C3 0.396 0.071 -1.301 0.438 0.069 -1.287 0.008 0.178 0.354 0.002
C4 -1.131 0.233 -1.026 -1.067 0.268 -1.073 2.997 3.971 0.054 0.164
C5 -1.130 1.217 0.234 -1.121 1.158 0.167 4.642 -1.765 -4.142 0.212
C6 0.035 0.684 1.090 0.089 0.741 1.025 2.845 5.810 -5.694 0.427
C7 -0.296 0.175 2.296 -0.302 0.027 2.289 -3.451 -6.883 4.893 0.503
O8 -1.352 -0.452 2.583 -1.382 -0.441 2.539 1.279 2.338 -0.819 0.012
O9 0.731 -0.056 3.108 0.744 -0.079 3.136 0.862 0.436 1.758 0.025
C10 0.956 -0.188 0.089 0.935 -0.209 0.138 -0.717 -2.385 2.723 0.099
H11 1.255 -2.652 -3.683 1.285 -2.651 -3.687 -0.292 1.738 2.111 -0.008
H12 0.865 1.019 -1.602 0.866 1.012 -1.636 -0.531 -0.070 -0.370 0.006
H13 -1.535 -0.671 -0.825 -1.524 -0.702 -0.870 -1.355 -2.827 0.806 0.018
H14 -1.544 0.654 -1.912 -1.562 0.700 -1.939 -0.804 0.362 -0.488 0.022
H15 -0.940 2.227 -0.102 -1.016 2.204 -0.121 -0.112 0.117 0.045 0.002
H16 -1.970 1.097 0.684 -2.053 1.051 0.717 -5.406 -0.222 3.036 0.280
H17 0.617 1.660 1.302 0.690 1.603 1.312 -0.304 -1.524 -0.080 0.032
H18 0.376 -0.523 3.912 0.429 -0.585 3.895 0.307 0.565 -1.289 0.002
H19 2.043 -0.070 0.307 2.004 -0.056 0.256 -0.896 0.185 -0.538 0.032
H20 0.709 -1.284 0.389 0.717 -1.250 0.380 0.493 1.562 -0.627 0.031

Sum of the work: 2.514 eV. Energy above the relaxed shape: 2.436 eV